Bond lengths and angles of O=S(=O)(c1cnc2ccccc2n1)[C@H]1CC[C@H]2CC[C@H]2C1, calculated (isolated molecules, atoms numbered as in the SMILES, hydrogens last)

| bond | length (Å) |
| --- | --- |
| O1=S2 | 1.433 |
| S2=O3 | 1.437 |
| S2-C4 | 1.789 |
| C4:C5 | 1.418 |
| C5:N6 | 1.311 |
| N6:C7 | 1.363 |
| C7:C8 | 1.413 |
| C8:C9 | 1.371 |
| C9:C10 | 1.416 |
| C10:C11 | 1.370 |
| C11:C12 | 1.414 |
| C12:N13 | 1.361 |
| S2-C14 | 1.780 |
| C14-C15 | 1.529 |
| C15-C16 | 1.526 |
| C16-C17 | 1.518 |
| C17-C18 | 1.546 |
| C18-C19 | 1.547 |
| C19-C20 | 1.547 |
| C20-C21 | 1.529 |
| N13:C4 | 1.305 |
| C21-C14 | 1.523 |
| C12:C7 | 1.417 |
| C20-C17 | 1.552 |

| angle | value (degrees) |
| --- | --- |
| O1-S2-O3 | 119.8 |
| O1-S2-C4 | 107.6 |
| O1-S2-C14 | 108.9 |
| O3-S2-C4 | 106.2 |
| O3-S2-C14 | 109.5 |
| C4-S2-C14 | 103.6 |
| S2-C4-C5 | 118.8 |
| S2-C4-N13 | 117.2 |
| C5-C4-N13 | 123.9 |
| C4-C5-N6 | 121.3 |
| C5-N6-C7 | 116.6 |
| N6-C7-C8 | 119.1 |
| N6-C7-C12 | 121.6 |
| C8-C7-C12 | 119.4 |